Computed positions (Å) and forces (meV/Å, ±9), distorted molecules. Atoms in the order of the SMILES, hydrogens last

**C=C[C@@H](Cl)O/C=C\C(=C)C**

Energy above the relaxed shape: 2420 meV

atom x y z Fx Fy Fz
C1 2.313 1.707 -1.230 -13218 -3124 -1615
C2 1.125 1.942 -2.161 4172 -2913 6077
C3 -0.212 1.260 -1.883 368 1686 1228
Cl4 -0.714 0.301 -3.247 -185 -750 -1059
O5 -0.103 0.426 -0.709 -2407 1431 -833
C6 -1.432 0.129 -0.242 1853 20 -1375
C7 -1.639 -0.738 0.722 738 -738 1982
C8 -0.583 -1.322 1.639 -1932 64 -1658
C9 -1.019 -2.113 2.613 -1716 -2207 2071
C10 0.855 -1.109 1.371 -1563 3021 1508
H11 3.118 2.106 -1.457 7502 3538 -1738
H12 2.058 1.055 -0.391 723 430 -264
H13 1.307 2.516 -2.989 -116 1242 -1984
H14 -1.053 2.048 -1.816 1333 -1174 421
H15 -2.247 0.494 -0.837 -3 304 -275
H16 -2.683 -0.992 0.912 338 107 159
H17 -0.317 -2.721 3.305 -1227 1305 -1240
H18 -2.186 -2.321 2.763 2803 561 -309
H19 1.334 -1.644 2.108 1642 -1161 1340
H20 1.129 -1.343 0.414 739 -747 -2272
H21 1.047 -0.014 1.525 154 -894 -164

Bond to hydrogen, length, relaxed length, force on H away from its neighbour:
C1–H11 0.927 1.080 8466
C1–H12 1.093 1.080 -628
C2–H13 1.024 1.082 2280
C3–H14 1.154 1.091 -1748
C6–H15 1.073 1.083 258
C7–H16 1.091 1.083 -321
C9–H17 1.158 1.082 -2170
C9–H18 1.195 1.080 -2874
C10–H19 1.029 1.087 2328
C10–H20 1.023 1.089 2495
C10–H21 1.122 1.090 -868

**NC(=O)CN(C=O)Cc1ccc(N)cc1**

Energy above the relaxed shape: 1399 meV

atom x y z Fx Fy Fz
N1 1.474 -3.408 2.007 25 -15 4
C2 1.211 -2.779 0.838 21 5 -1
O3 1.837 -2.959 -0.191 -5 -3 -1
C4 0.060 -1.784 0.919 -4 -25 32
N5 0.491 -0.562 1.576 -32 26 -1
C6 0.439 -0.490 2.922 34 59 -39
O7 0.054 -1.391 3.651 -22 -50 39
C8 1.160 0.456 0.773 111 -65 -50
C9 0.277 1.000 -0.315 682 -434 563
C10 0.522 0.700 -1.651 93 -69 2
C11 -0.310 1.174 -2.657 280 -276 -789
C12 -1.417 1.963 -2.342 2027 -1822 -4124
N13 -2.223 2.493 -3.349 -99 173 515
C14 -1.496 2.145 -1.052 -9385 6706 2162
C15 -0.831 1.789 -0.006 3789 -2343 2772
H16 2.298 -3.980 2.059 -30 19 1
H17 1.019 -3.094 2.851 -5 -6 -8
H18 -0.770 -2.200 1.488 10 5 -6
H19 -0.258 -1.544 -0.091 -6 0 -21
H20 0.779 0.478 3.312 -3 -3 0
H21 2.061 0.024 0.332 28 -5 19
H22 1.469 1.247 1.457 -6 -4 -14
H23 1.368 0.074 -1.909 -26 17 12
H24 -0.104 0.928 -3.690 116 -75 -40
H25 -3.161 2.713 -3.060 -46 35 67
H26 -2.216 1.969 -4.208 57 -54 68
H27 -2.517 2.886 -0.744 2648 -1939 -871
H28 -1.048 2.028 1.029 -252 146 -288

Bond to hydrogen, length, relaxed length, force on H away from its neighbour:
N1–H16 1.004 1.004 -35
N1–H17 1.009 1.009 -6
C4–H18 1.089 1.089 -13
C4–H19 1.086 1.086 21
C6–H20 1.098 1.098 -4
C8–H21 1.092 1.092 17
C8–H22 1.090 1.090 -13
C10–H23 1.084 1.084 -33
C11–H24 1.082 1.082 77
N13–H25 1.006 1.006 70
N13–H26 1.006 1.006 -30
C14–H27 1.299 1.082 -3395
C15–H28 1.084 1.084 -192

**NC(=O)C(=S)CC1CC1**

Energy above the relaxed shape: 414 meV

atom x y z Fx Fy Fz
N1 -0.898 -0.433 -2.864 1263 -684 864
C2 0.086 -0.326 -1.897 -4608 3608 -1687
O3 0.883 -1.126 -1.650 3617 -3682 915
C4 -0.003 0.968 -1.116 502 1147 1031
S5 -0.805 2.296 -1.604 -45 -263 -173
C6 0.746 0.981 0.221 158 -2182 -2013
C7 -0.144 0.397 1.234 -925 -1130 2289
C8 -0.273 -1.113 1.400 -273 461 160
C9 0.425 -0.321 2.483 1805 108 -2007
H10 -0.817 -1.225 -3.472 -208 49 -192
H11 -1.472 0.351 -3.066 -246 342 -224
H12 1.620 0.327 0.077 -146 201 208
H13 1.067 1.939 0.462 408 1774 366
H14 -1.043 0.958 1.451 -72 84 -173
H15 0.328 -1.681 0.697 -131 -133 348
H16 -1.253 -1.521 1.672 467 182 -374
H17 -0.010 -0.193 3.443 -426 122 427
H18 1.541 -0.382 2.465 -1139 -4 236

Bond to hydrogen, length, relaxed length, force on H away from its neighbour:
N1–H10 1.002 1.003 61
N1–H11 0.992 1.005 458
C6–H12 1.101 1.090 -262
C6–H13 1.039 1.089 1847
C7–H14 1.082 1.082 69
C8–H15 1.085 1.079 -228
C8–H16 1.096 1.078 -578
C9–H17 1.062 1.079 575
C9–H18 1.118 1.080 -1141

**N#CCC[C@@H](CC=O)Oc1ccccc1**

Energy above the relaxed shape: 294 meV

atom x y z Fx Fy Fz
N1 4.960 -0.401 2.308 -69 12 -55
C2 4.039 -0.324 1.612 76 -14 48
C3 2.852 -0.247 0.763 -16 -18 17
C4 1.634 -0.862 1.451 2 27 17
C5 0.388 -0.733 0.597 0 -40 4
C6 -0.805 -1.424 1.240 -18 30 22
C7 -0.792 -2.917 1.081 -3 -34 -8
O8 0.036 -3.522 0.443 -4 7 4
O9 0.139 0.662 0.464 -26 29 -27
C10 -0.681 1.085 -0.543 3 -20 7
C11 -1.253 0.255 -1.505 -73 322 -41
C12 -2.058 0.815 -2.497 -750 1373 -755
C13 -2.349 2.212 -2.599 4091 -2813 5079
C14 -1.727 2.999 -1.566 -956 -201 -1386
C15 -0.926 2.459 -0.574 -138 -145 -238
H16 3.061 -0.766 -0.172 8 -9 -13
H17 2.659 0.798 0.526 1 20 -1
H18 1.459 -0.364 2.406 3 -2 -10
H19 1.815 -1.918 1.649 -2 -8 -1
H20 0.585 -1.172 -0.383 4 6 -5
H21 -1.742 -1.058 0.808 16 -8 -1
H22 -0.858 -1.185 2.306 -1 -3 -10
H23 -1.614 -3.457 1.582 7 13 -3
H24 -1.081 -0.810 -1.506 -28 -2 -39
H25 -2.496 0.165 -3.242 43 -157 24
H26 -2.923 2.601 -3.310 -2210 1492 -2735
H27 -1.903 4.064 -1.584 69 106 129
H28 -0.472 3.080 0.185 -28 30 -25

Bond to hydrogen, length, relaxed length, force on H away from its neighbour:
C3–H16 1.090 1.090 17
C3–H17 1.089 1.089 19
C4–H18 1.091 1.091 -10
C4–H19 1.090 1.090 7
C5–H20 1.092 1.092 3
C6–H21 1.095 1.095 -16
C6–H22 1.094 1.094 -10
C7–H23 1.104 1.104 -13
C11–H24 1.079 1.079 -2
C12–H25 1.081 1.081 60
C13–H26 0.993 1.079 3820
C14–H27 1.080 1.080 91
C15–H28 1.081 1.081 -12